# Tautomeric equilibria (calculated, isolated molecules, 298.15 K, ±0.5 kcal/mol)

tautomer A: tautomer B; ΔH (A to B) (kcal/mol); ΔG (A to B) (kcal/mol)
- COC(O)=C1CN(C(C)C)CCO1: COC(=O)C1CN(C(C)C)CCO1; -24.8; -24.3
- CC=C(N)C(O)NCO: CCC(N)C(=O)NCO; -23.5; -23.8
- CCC(=N)C(O)NCO: CCC(N)C(=O)NCO; -22.6; -23.7
- CCC(N)C(O)=NCO: CCC(N)C(=O)NCO; -14.8; -14.3
- CCC(N)=C(O)NCO: CCC(N)C(=O)NCO; -24.7; -24.2
- CC(CN)=[N+]([O-])O: CC(CN)[N+](=O)[O-]; -12.8; -11.7
- CC(O)=NCN(C)C(=O)CC1CC1: CC(=O)NCN(C)C(=O)CC1CC1; -10.8; -11.8
- CC(=O)NCN(C)C(O)=CC1CC1: CC(=O)NCN(C)C(=O)CC1CC1; -23.3; -23.5
- C=C(O)NCN(C)C(=O)CC1CC1: CC(=O)NCN(C)C(=O)CC1CC1; -25.4; -26.8
- CC(O)=NCN(C)C(O)=CC1CC1: CC(=O)NCN(C)C(=O)CC1CC1; -35.5; -37.0
- [N-]=[N+]=Nc1cccc(C=[N+]([O-])O)c1: [N-]=[N+]=Nc1cccc(C[N+](=O)[O-])c1; -6.7; -6.9
- C[Si](C)(C)c1cc(O)[nH]c1O: C[Si](C)(C)C1CC(=O)NC1=O; -35.1; -34.5
- C[Si](C)(C)C1CC(O)=NC1=O: C[Si](C)(C)C1CC(=O)NC1=O; -16.0; -16.1
- C[Si](C)(C)C1=C(O)N=C(O)C1: C[Si](C)(C)C1CC(=O)NC1=O; -30.8; -30.5
- C[Si](C)(C)C1C=C(O)N=C1O: C[Si](C)(C)C1CC(=O)NC1=O; -30.9; -30.9
- COC(O)CN=C(C)O: COC(O)CNC(C)=O; -12.4; -13.1
- C=C(O)NCC(O)OC: COC(O)CNC(C)=O; -26.6; -27.1